## Enthalpies of isomers, computed (gas phase, 298.15 K)

### C17H23NO5S (±0.015 eV)

| isomer | enthalpy above the lowest of these (eV) |
| --- | --- |
| CO[C@H]1C[C@]2(O)CCNCC[C@H]2[C@@H]1S(=O)(=O)c1cccc(C=O)c1 | 0.000 |
| CO[C@H]1C[C@@]2(O)CCNCC[C@H]2[C@H]1S(=O)(=O)c1cccc(C=O)c1 | 0.242 |
| CO[C@H]1C[C@]2(O)CCNCC[C@@H]2[C@@H]1S(=O)(=O)c1cccc(C=O)c1 | 0.267 |
| CO[C@H]1C[C@]2(O)CCNCC[C@H]2[C@H]1S(=O)(=O)c1cccc(C=O)c1 | 0.279 |

### C9H15N5O3S3 (±0.013 eV)

| isomer | enthalpy above the lowest of these (eV) |
| --- | --- |
| CN(C)[C@H]1CSC[C@@H]1/C(=N\O)NS(=O)(=O)c1ncsn1 | 0.000 |
| CN(C)[C@H]1CSC[C@@H]1/C(=N/O)NS(=O)(=O)c1ncsn1 | 0.007 |
| CN(C)[C@H]1CSC[C@H]1/C(=N\O)NS(=O)(=O)c1ncsn1 | 0.012 |
| CN(C)[C@H]1CSC[C@H]1/C(=N/O)NS(=O)(=O)c1ncsn1 | 0.039 |

### C7H8O4 (±0.02 eV)

| isomer | enthalpy above the lowest of these (eV) |
| --- | --- |
| CC(=O)/C=C\[C@H](C=O)C(=O)O | 0.000 |
| CC(=O)[C@H](C=O)/C=C\C(=O)O | 0.010 |
| O=CCC(=O)/C=C/CC(=O)O | 0.056 |
| O=CC/C=C/C(=O)CC(=O)O | 0.076 |
| CC(=O)/C(O)=C/C(=O)CC=O | 0.256 |
| CC(=O)CC(=O)C(=O)CC=O | 0.389 |
| CC(=O)OCC#CCC(=O)O | 0.627 |
| O=C[C@H](/C=C\C(=O)O)[C@H]1CO1 | 1.286 |

### C4H8ClNO (±0.007 eV)

| isomer | enthalpy above the lowest of these (eV) |
| --- | --- |
| N[C@H]1C[C@@H](Cl)CO1 | 0.000 |
| N[C@H]1C[C@H](Cl)CO1 | 0.003 |

### C13H9N5O (±0.04 eV)

| isomer | enthalpy above the lowest of these (eV) |
| --- | --- |
| O=C(Nc1ccccn1)c1ccc2ncncc2n1 | 0.000 |
| O=C(Nc1cnc2ccccc2c1)c1ncncn1 | 0.281 |
| O=C(Nc1ccnc2ccccc12)c1nccnn1 | 1.391 |
| C(#Cc1ccccc1)N[C@]1(C#Cc2nn[nH]n2)CO1 | 6.848 |

### C9H8N2O4 (±0.011 eV)

| isomer | enthalpy above the lowest of these (eV) |
| --- | --- |
| O=C(/C=C/c1ccncc1)OC[N+](=O)[O-] | 0.000 |
| O=C(/C=C\c1ccncc1)OC[N+](=O)[O-] | 0.191 |

### C12H11ClO2S (±0.03 eV)

| isomer | enthalpy above the lowest of these (eV) |
| --- | --- |
| OC(O)(Cc1ccc(Cl)cc1)c1cccs1 | 0.000 |
| C=C[C@H](S/C=C\C(=O)O)c1ccc(Cl)cc1 | 0.675 |

### C14H23N6O2P (±0.014 eV)

| isomer | enthalpy above the lowest of these (eV) |
| --- | --- |
| CP(C)[C@](C)(CO)[C@]1(C#C/N=C\c2nnn[nH]2)CCC[C@]1(N)O | 0.000 |
| CP(C)[C@](C)(CO)[C@]1(C#C/N=C\c2nnn[nH]2)CCC[C@@]1(N)O | 0.182 |
| CP(C)[C@](C)(CO)[C@]1(C#C/N=C/c2nnn[nH]2)CCC[C@]1(N)O | 0.183 |
| CP(C)[C@](C)(CO)[C@]1(C#C/N=C/c2nnn[nH]2)CCC[C@@]1(N)O | 0.324 |